## Calculated electron affinities of radicals (isolated molecules, 298.15 K, ±0.6 kcal/mol)

radical: anion; electron affinity (kcal/mol)
CN(C)c1ccc2c(c1)[N]C=C2F: CN(C)c1ccc2c(F)c[n-]c2c1; 51.0